Enthalpies of isomers, calculated (isolated molecules, 298.15 K, from a machine-learned potential, ±1.4 kJ/mol)

C15H13FN6O2

| isomer | ΔH relative to the lowest isomer listed (kJ/mol) |
| --- | --- |
| OCCN(O)c1cc(/N=C/c2cccnn2)c2ccnnc2c1F | 0.0 |
| OCCN(O)c1cc(/N=C\c2cccnn2)c2ccnnc2c1F | 23.0 |

C12H15FN6O3S

| isomer | ΔH relative to the lowest isomer listed (kJ/mol) |
| --- | --- |
| C#C[C@@]1(C(N)=O)CSC[C@@H](C(=O)Nc2ncn[nH]2)[C@H](F)[C@@H]1NO | 0.0 |
| C#C[C@@]1(C(N)=O)CSC[C@@H](C(=O)Nc2ncn[nH]2)[C@@H](F)[C@@H]1NO | 2.0 |
| C#C[C@@]1(C(N)=O)CSC[C@H](C(=O)Nc2ncn[nH]2)[C@@H](F)[C@H]1NO | 18.4 |
| C#C[C@@]1(C(N)=O)CSC[C@@H](C(=O)Nc2ncn[nH]2)[C@@H](F)[C@H]1NO | 27.4 |

C18H26NOP

| isomer | ΔH relative to the lowest isomer listed (kJ/mol) |
| --- | --- |
| CP(C)[C@@H]1CC[C@H](/C=N/c2ccc3c(c2)CCCCC3)O1 | 0.0 |
| CP(C)[C@@H]1CC[C@@H](/C=N/c2ccc3c(c2)CCCCC3)O1 | 2.2 |
| CP(C)[C@@H]1CC[C@@H](/C=N\c2ccc3c(c2)CCCCC3)O1 | 8.9 |
| CP(C)[C@@H]1CC[C@H](/C=N\c2ccc3c(c2)CCCCC3)O1 | 13.7 |

C10H6N4

| isomer | ΔH relative to the lowest isomer listed (kJ/mol) |
| --- | --- |
| c1cc2ccc3ncnnc3c2cn1 | 0.0 |
| c1cc2cc3cnncc3nc2cn1 | 29.1 |
| c1ccc2c(c1)ncc1cnnnc12 | 65.0 |
| c1ccc2c(c1)ncc1nnncc12 | 69.9 |